Geometry, computed (isolated molecules, Å, at the energy minimum)

COC(=O)/C(=C/[C@H]1C[C@]2(OC)SCC[C@H]2N1)c1conn1, C13H17N3O4S

Rotational constants (GHz): 0.461, 0.167, 0.138

38
COC(=O)/C(=C/[C@H]1C[C@]2(OC)SCC[C@H]2N1)c1conn1 C13H17N3O4S
S 2.999 1.922 -1.883
C -0.855 -0.354 0.679
H 0.316 4.406 -1.583
O 0.580 -2.019 4.767
O -2.632 -2.313 0.154
C -1.014 -1.344 1.578
C -0.228 -1.486 2.802
C 1.180 -0.529 -2.722
C -2.063 -2.378 1.363
H -3.267 -4.286 0.025
H -1.249 -2.832 4.262
H 0.021 2.993 -2.611
O -2.383 -3.193 2.198
C 1.516 0.420 0.128
H 2.176 3.598 -3.442
O 0.652 0.633 -2.113
H 1.628 -0.649 -0.034
H 2.138 -0.315 -3.197
C 0.105 0.785 0.746
H 0.262 1.079 1.781
C 0.753 2.485 -0.663
H -1.043 1.607 -0.730
H -4.465 -3.146 0.662
C -0.448 -2.196 3.942
H 2.668 4.305 -1.899
H 1.307 -1.343 -2.004
C 0.676 3.414 -1.850
N 1.491 -1.159 4.095
H 0.460 -0.834 -3.476
C 2.126 3.484 -2.363
H 1.386 2.946 0.101
H -1.480 -0.397 -0.204
N 1.002 -0.875 2.975
C -3.667 -3.279 -0.063
C 1.499 1.243 -1.147
H -4.026 -3.095 -1.068
H 2.308 0.747 0.797
N -0.428 1.956 -0.002

COC(=O)/C(=C/[C@H]1C[C@]2(OC)SCC[C@@H]2N1)c1conn1, C13H17N3O4S

Rotational constants (GHz): 0.447, 0.167, 0.141

38
COC(=O)/C(=C/[C@H]1C[C@]2(OC)SCC[C@@H]2N1)c1conn1 C13H17N3O4S
H -1.450 -4.132 -1.361
C -1.576 2.407 0.218
N -2.347 1.283 0.462
C 1.237 -2.139 0.964
C -0.227 2.334 -0.339
H 1.757 -2.850 2.959
C 0.561 1.243 -0.299
H -2.195 4.526 0.546
C 1.959 4.633 -2.188
H 0.289 -1.045 -1.587
H 2.072 -2.746 0.615
C -0.525 -3.793 -1.832
H 0.460 -1.646 2.913
C -0.194 -3.596 2.335
C 0.034 -2.432 0.027
N -3.468 1.598 0.927
O -0.307 4.646 -0.910
H 2.124 5.389 -1.425
H -0.721 -3.743 3.274
H 2.894 4.345 -2.653
H -0.745 -2.950 -2.490
O -3.521 3.018 1.022
C 0.876 -2.519 2.406
N 1.529 -0.718 0.741
C 0.274 3.587 -0.968
H -1.337 -0.935 -0.858
H 1.912 -0.290 1.575
H 1.262 5.017 -2.928
H 0.211 -4.550 1.999
C -0.281 -1.098 -0.657
S -1.352 -2.953 1.103
C -2.353 3.466 0.573
H 1.529 1.307 -0.779
C 0.274 -0.076 0.334
H -0.443 0.029 1.154
O 1.445 3.434 -1.597
H -0.097 -4.601 -2.418
O 0.440 -3.450 -0.857

COC(=O)/C(=C/[C@H]1CS[C@H]1S)c1ccccc1C(C)(C)C, C17H22O2S2

Rotational constants (GHz): 0.327, 0.191, 0.176

43
COC(=O)/C(=C/[C@H]1CS[C@H]1S)c1ccccc1C(C)(C)C C17H22O2S2
H 2.540 -0.866 1.345
H -2.465 -1.098 1.056
H 0.903 -0.642 1.982
H 2.814 2.771 0.187
C 0.732 -0.246 -3.334
C 1.626 1.023 0.754
H 0.310 2.745 0.575
C -3.147 1.727 0.695
H 0.769 2.346 2.235
H -3.528 0.438 -2.191
H 2.365 1.043 -3.866
C 1.298 0.525 -0.662
S -4.528 1.946 -0.488
H 1.497 -3.936 1.737
H 2.232 0.258 2.675
H 2.151 -4.345 0.124
C 2.910 1.859 0.774
C 2.033 1.009 -1.752
H 0.487 -4.813 0.577
C 1.266 -4.063 0.682
C 1.833 -0.135 1.739
H -0.817 -1.441 -2.462
C 1.765 0.637 -3.064
C -0.010 -0.744 -2.274
H 3.767 1.294 0.406
H -4.461 0.267 2.017
H -4.260 -0.462 -0.838
S -3.600 1.230 2.367
C 0.493 1.922 1.268
H 3.118 2.152 1.803
C -1.865 -0.529 0.356
C -3.711 0.435 -1.120
H 2.842 1.700 -1.583
O 0.838 -2.819 0.118
H -1.722 1.222 -0.839
C -2.465 0.690 -0.247
H 0.506 -0.545 -4.348
C 0.253 -0.379 -0.951
C -0.267 -2.310 0.679
H -2.557 2.630 0.836
O -0.874 -2.858 1.566
H -0.430 1.363 1.404
C -0.646 -1.002 0.061

COC(=O)/C(=C\[C@H]1CS[C@H]1S)c1ccccc1C(C)(C)C, C17H22O2S2

Rotational constants (GHz): 0.390, 0.177, 0.165

43
COC(=O)/C(=C\[C@H]1CS[C@H]1S)c1ccccc1C(C)(C)C C17H22O2S2
H -1.018 -1.373 -0.489
C 1.239 -3.189 1.339
H 2.347 -1.675 2.798
H 1.435 -2.798 -1.316
H 2.693 -1.844 -0.519
C -1.761 0.837 0.140
C 1.897 1.657 2.820
H 2.189 2.544 3.362
C 0.820 -1.931 0.572
C 2.351 0.404 3.200
H 1.359 -1.036 -1.347
O -2.032 0.756 1.448
H -3.476 0.568 2.837
C 0.648 0.628 0.998
H 0.965 -4.064 0.750
C -0.297 0.928 -0.120
C 1.625 -1.894 -0.734
C -0.671 -2.090 0.251
C 1.966 -0.718 2.478
C -1.268 1.002 -3.468
H -1.281 -1.986 1.149
H 2.315 -3.233 1.501
S -0.983 2.233 -4.791
H 0.737 -3.259 2.304
H -2.306 0.736 -3.307
C 0.069 2.852 -3.425
C 0.140 1.429 -1.288
C -0.684 1.976 -2.412
C 1.050 1.752 1.726
C 1.117 -0.652 1.366
S -0.291 -0.477 -3.830
H -1.536 2.530 -2.020
H 1.216 1.481 -1.421
H 1.103 2.543 -3.568
O -2.618 0.831 -0.714
H -0.845 -3.084 -0.164
H -3.831 -0.265 1.296
H 3.008 0.292 4.051
H -3.971 1.497 1.393
H 0.014 3.925 -3.265
C -3.424 0.631 1.757
H -0.685 -1.184 -2.760
H 0.673 2.719 1.422

COC(=O)/C(=C/c1cccnc1)Cc1[nH]nc2cccnc12, C16H14N4O2

Rotational constants (GHz): 0.307, 0.246, 0.142

36
COC(=O)/C(=C/c1cccnc1)Cc1[nH]nc2cccnc12 C16H14N4O2
C -1.076 -0.963 0.200
C -1.622 1.609 0.436
C 1.353 -1.520 -0.360
H -0.739 -0.884 1.231
H -0.216 -2.263 -4.607
C -1.271 3.237 1.947
C 0.044 -1.469 -0.675
H -0.851 3.562 2.891
H 2.118 1.102 3.441
H 3.590 -2.530 0.560
C 2.403 0.292 2.786
H -3.066 4.516 -0.678
N 3.974 -1.444 2.257
C -2.343 2.474 -0.433
N -2.315 0.581 -1.343
N -1.080 1.977 1.628
C 0.129 -3.082 -3.982
C -0.403 -2.003 -1.986
C 3.230 -1.725 1.191
H 1.004 -3.553 -4.415
H 4.168 -0.226 3.902
C -1.627 0.368 -0.204
H -2.075 5.196 1.516
H 0.757 0.580 1.461
O -1.552 -1.922 -2.376
C 2.039 -1.069 0.850
C -1.980 4.184 1.149
H -0.675 -3.801 -3.857
H 1.998 -1.996 -1.088
C -2.525 3.821 -0.053
O 0.556 -2.586 -2.707
N -2.766 1.831 -1.533
H -1.881 -1.699 0.173
C 1.633 -0.015 1.673
C 3.551 -0.447 3.041
H -2.483 -0.132 -2.037

COC(=O)/C(=C\c1cccnc1)Cc1[nH]nc2cccnc12, C16H14N4O2

Rotational constants (GHz): 0.502, 0.162, 0.139

36
COC(=O)/C(=C\c1cccnc1)Cc1[nH]nc2cccnc12 C16H14N4O2
C -0.794 1.671 0.602
H 1.066 0.968 2.566
N -3.240 0.033 1.922
O 2.063 1.609 0.861
C 1.573 1.407 -0.231
H -1.406 0.116 -1.420
H -2.004 -1.700 5.270
H -0.890 -0.178 -3.991
H 0.464 -1.554 -5.578
H 1.919 -1.238 -0.939
H 4.117 0.979 -0.627
H 3.812 2.725 -0.702
H 2.519 -2.666 -4.738
C -3.616 -1.349 3.888
C 1.588 -1.259 -1.971
H -0.479 2.688 0.840
C 0.440 -0.552 -2.344
C 3.658 1.775 -1.206
C -1.969 0.157 2.386
C 0.137 1.067 -0.425
O 2.255 1.521 -1.367
C 1.907 -2.069 -4.075
H -4.347 -1.935 4.426
H -1.800 1.719 0.187
N -0.168 -0.145 3.764
C -0.328 0.244 -1.378
C 0.760 -1.444 -4.545
C 0.010 -0.681 -3.662
H 4.060 1.799 -2.212
H -5.040 -0.831 2.338
C -1.464 -0.440 3.573
N 2.318 -1.996 -2.805
C -0.889 0.857 1.849
C -2.336 -1.226 4.357
N 0.124 0.634 2.708
C -4.018 -0.708 2.677